Computed geometry and vibrations (gas phase, Å, at the energy minimum):

**CC/C=C\c1cccc(N)c1, C10H13N**

24
CC/C=C\c1cccc(N)c1
H -3.696 -0.893 0.820
C 0.087 1.487 1.160
N 0.506 -1.679 -2.600
C -3.132 0.039 0.838
H -0.753 -0.098 -0.903
H -2.930 0.336 -0.191
H 1.097 -1.875 -3.390
H 2.747 1.288 1.139
C -1.076 1.166 1.741
H 3.112 -1.456 -2.135
H -0.399 -1.353 -2.899
C -1.834 -0.121 1.628
C 2.494 -0.863 -1.473
H -1.524 1.913 2.389
C 0.896 0.662 0.246
H -2.080 -0.461 2.637
H 4.150 -0.075 -0.374
C 0.320 -0.109 -0.765
C 2.288 0.681 0.371
H -1.210 -0.892 1.178
H 0.520 2.450 1.409
C 1.107 -0.873 -1.628
C 3.074 -0.084 -0.480
H -3.764 0.808 1.282

Vibrational wavenumbers, cm⁻¹: 39, 76, 128, 159, 214, 226, 272, 282, 310, 400, 437, 473, 498, 537, 587, 645, 680, 710, 745, 761, 805, 814, 879, 890, 900, 969, 982, 998, 1014, 1040, 1091, 1095, 1127, 1135, 1184, 1191, 1264, 1296, 1302, 1344, 1348, 1349, 1412, 1445, 1492, 1500, 1504, 1515, 1531, 1634, 1653, 1668, 1696, 3034, 3036, 3093, 3113, 3116, 3134, 3156, 3172, 3179, 3184, 3200, 3563, 3665
Zero-point energy: 129.9 kcal/mol
Entropy at 298.15 K (vibrations below 60 cm^-1 counted as 60): 424.3 J/(mol K)
Rotational constants (GHz): 1.766, 0.739, 0.545

**CO[C@@H]1CC[C@H](CCl)C1=O, C7H11ClO2**

21
CO[C@@H]1CC[C@H](CCl)C1=O
C -1.645 -1.785 -0.044
H -0.184 2.598 -0.029
O 1.166 -1.587 -0.858
H 3.248 0.592 0.972
H -1.472 -1.729 1.027
H -1.526 0.742 0.874
H -2.374 1.152 -0.617
H -0.268 1.908 -1.656
C -1.055 -0.590 -0.753
H 2.364 -0.932 1.200
O 1.189 0.787 1.084
C 2.387 0.127 1.460
C 0.968 0.788 -0.318
C -0.235 1.669 -0.591
H 2.475 0.240 2.536
H -1.310 -0.651 -1.817
C -1.434 0.789 -0.212
H -1.231 -2.710 -0.431
Cl -3.416 -1.858 -0.278
H 1.880 1.063 -0.855
C 0.472 -0.613 -0.693

Vibrational wavenumbers, cm⁻¹: 34, 83, 113, 144, 168, 183, 237, 269, 313, 390, 409, 529, 551, 642, 666, 766, 828, 862, 874, 937, 956, 979, 1035, 1073, 1131, 1135, 1144, 1182, 1193, 1209, 1233, 1241, 1276, 1306, 1323, 1331, 1348, 1366, 1379, 1480, 1482, 1493, 1499, 1507, 1522, 1791, 3016, 3026, 3042, 3055, 3066, 3090, 3090, 3127, 3134, 3148, 3159
Zero-point energy: 109.5 kcal/mol
Entropy at 298.15 K (vibrations below 60 cm^-1 counted as 60): 422.5 J/(mol K)
Rotational constants (GHz): 2.103, 0.639, 0.577

**C[C@@H](OCc1nn(C)nc1OCF)[C@@H]1CCNC[C@@H]1O, C12H21FN4O3**

41
C[C@@H](OCc1nn(C)nc1OCF)[C@@H]1CCNC[C@@H]1O
H 2.308 -3.888 -2.923
H 0.269 -3.082 0.035
H -1.302 -1.525 -0.901
C 2.053 -3.659 -1.889
N -0.086 3.035 -0.126
C -0.888 -0.872 1.100
C -0.998 1.022 -1.247
C 1.951 -1.794 0.329
N 3.272 -3.312 -1.172
H -4.755 1.530 2.121
N -1.657 3.511 1.402
H -1.794 -0.271 1.128
H 0.099 -2.894 -2.371
C -1.053 2.116 -0.236
C -0.446 -1.140 -0.329
C 0.265 4.979 1.272
O 1.580 -1.466 -2.598
H 2.611 -3.803 0.725
C 2.982 -2.916 0.201
H 0.472 4.913 2.336
H -0.107 -0.349 1.649
C 1.014 -2.546 -1.871
H 3.698 -2.529 -1.654
H -1.097 -1.817 1.603
H 1.628 -4.560 -1.438
H 3.916 -2.629 0.683
F -4.745 3.325 1.248
H 1.133 -0.666 -2.297
N -0.485 3.819 0.852
H -1.978 0.545 -1.320
O -3.162 1.740 0.948
O 0.007 0.054 -0.977
H -0.305 5.880 1.066
H 1.190 4.981 0.707
H -3.530 2.730 2.709
H 1.735 -1.620 1.384
H 2.357 -0.868 -0.080
C -2.021 2.433 0.720
H -0.753 1.452 -2.217
C 0.675 -2.172 -0.423
C -4.052 2.312 1.853

Vibrational wavenumbers, cm⁻¹: 9, 16, 22, 30, 52, 60, 83, 96, 137, 158, 178, 182, 216, 224, 235, 269, 278, 313, 316, 327, 343, 380, 408, 426, 492, 505, 525, 559, 583, 624, 646, 652, 685, 697, 703, 762, 784, 826, 844, 865, 877, 916, 947, 966, 998, 1015, 1030, 1033, 1042, 1056, 1068, 1077, 1092, 1106, 1120, 1134, 1155, 1167, 1172, 1179, 1193, 1230, 1246, 1260, 1280, 1302, 1316, 1319, 1323, 1353, 1367, 1370, 1374, 1380, 1381, 1392, 1397, 1409, 1415, 1422, 1446, 1455, 1456, 1461, 1479, 1488, 1492, 1493, 1497, 1501, 1508, 1515, 1521, 1521, 1558, 1589, 2965, 2971, 3001, 3014, 3033, 3040, 3042, 3046, 3071, 3083, 3096, 3096, 3099, 3103, 3123, 3142, 3150, 3173, 3190, 3513, 3731
Zero-point energy: 218.8 kcal/mol
Entropy at 298.15 K (vibrations below 60 cm^-1 counted as 60): 613.5 J/(mol K)
Rotational constants (GHz): 0.689, 0.149, 0.137